# Binding of pairs of molecules (computed, gas phase, best geometry found, against the relaxed molecules far apart, ±0.4 kJ/mol)

pair	energy gained on contact (kJ/mol)	closest contact
toluene, Cc1ccccc1 with uracil, O=c1cc[nH]c(=O)[nH]1	35	C···H 2.42 Å